Computed geometry (gas phase, Å, at the energy minimum):

CC(=O)O[C@](O)(C#N)Cc1ccccc1, C11H11NO3:

Rotational constants (GHz): 1.028, 0.422, 0.369

26
CC(=O)O[C@](O)(C#N)Cc1ccccc1 C11H11NO3
C -2.9228 1.6805 1.1106
C -1.5525 1.5596 1.6932
O -1.0558 2.3074 2.4979
O -0.9087 0.4764 1.1992
C 0.4495 0.2933 1.6292
O 0.5529 0.1905 3.0005
C 1.2607 1.4267 1.1064
N 1.9436 2.2590 0.6864
C 0.9171 -1.0266 1.0280
C 0.8535 -1.0792 -0.4727
C -0.3079 -1.5029 -1.1183
C -0.3726 -1.5387 -2.5058
C 0.7262 -1.1490 -3.2648
C 1.8885 -0.7277 -2.6297
C 1.9512 -0.6950 -1.2410
H -3.4857 0.7718 1.3122
H -2.8448 1.7913 0.0310
H -3.4230 2.5391 1.5427
H 0.2727 1.0402 3.3668
H 1.9349 -1.1833 1.3819
H 0.2826 -1.7901 1.4767
H -1.1631 -1.8054 -0.5288
H -1.2771 -1.8732 -2.9938
H 0.6774 -1.1772 -4.3439
H 2.7466 -0.4253 -3.2126
H 2.8568 -0.3624 -0.7513

CC(=O)OC[C@](O)(C#N)[N+](=O)[O-], C5H6N2O5:

Rotational constants (GHz): 1.704, 0.707, 0.640

18
CC(=O)OC[C@](O)(C#N)[N+](=O)[O-] C5H6N2O5
C 1.5149 -1.2186 2.1378
C 0.7151 -1.1213 0.8826
O -0.1504 -1.8890 0.5349
O 1.0710 -0.0423 0.1582
C 0.4686 0.1142 -1.1249
C -0.9994 0.5817 -1.0523
O -1.9223 -0.3916 -0.8523
C -1.3330 1.3191 -2.2814
N -1.5552 1.8442 -3.2857
N -1.0178 1.6138 0.1197
O -1.4506 1.2150 1.1783
O -0.5217 2.6987 -0.1150
H 1.3727 -0.3097 2.7186
H 2.5719 -1.2960 1.8931
H 1.1914 -2.0831 2.7046
H 1.0630 0.8746 -1.6193
H 0.4916 -0.8200 -1.6833
H -1.5096 -1.0898 -0.3137